Computed forces (±0.009 eV/Å), one bond to hydrogen stretched or pressed. Atoms in the order of the SMILES, hydrogens last

molecule,bond,relaxed length (Å),length (Å),"force on H, away from its neighbour (eV/Å)",energy above the relaxed shape (eV)
CS(=O)(=O)CC(=O)/N=C/F,C9–H16,1.083,0.953,6.664,0.381
C#CC[C@H]1C(=O)N[C@H]1CC(C)=O,N7–H17,1.007,0.926,4.742,0.174
N#CC=S,C3–H5,1.085,1.411,-4.444,0.992
CSCC#Cc1cccs1,C8–H17,1.078,1.294,-4.263,0.561
OC[C@H](CS)c1cccs1,S5–H17,1.341,1.180,6.450,0.448
C=C/C=C\S,C1–H7,1.079,1.403,-4.830,1.054